# Enthalpies of isomers (calculated, isolated molecules, 298.15 K, ±1.2 kJ/mol)

## C14H22ClNO

isomer: enthalpy above the lowest of these (kJ/mol)
- C#C[C@@]12CNC[C@]1(Cl)OCCC[C@@H]2C(C)(C)C: 24.2
- C#C[C@@]12CNC[C@@]1(Cl)OCCC[C@H]2C(C)(C)C: 0.0
- C#C[C@@]12CNC[C@@]1(Cl)OCCC[C@@H]2C(C)(C)C: 22.8
- C#C[C@@]12CNC[C@]1(Cl)OCCC[C@H]2C(C)(C)C: 3.8

## C13H18ClN3O2S2

- CC(=O)N[C@@]1(C(=O)N[C@@H]2C[C@H](S)[C@@H]2C#N)[C@H](Cl)CS[C@H]1C: 1.9
- CC(=O)N[C@@]1(C(=O)N[C@@H]2C[C@@H](S)[C@H]2C#N)[C@H](Cl)CS[C@H]1C: 12.4
- CC(=O)N[C@@]1(C(=O)N[C@@H]2C[C@@H](S)[C@@H]2C#N)[C@H](Cl)CS[C@H]1C: 0.0
- CC(=O)N[C@@]1(C(=O)N[C@@H]2C[C@H](S)[C@H]2C#N)[C@H](C)SC[C@@H]1Cl: 7.0